Isomers, calculated (gas phase, 298.15 K)

C17H28 (±3 kJ/mol):

{"isomer": "CC(C)c1cc(C(C)(C)C)cc(C(C)(C)C)c1", "enthalpy_above_the_lowest_of_these_kj_per_mol": 0.0}
{"isomer": "C1C[C@@H]2CCC[C@@H]2[C@@H](CC[C@]23CCC[C@H]2C3)C1", "enthalpy_above_the_lowest_of_these_kj_per_mol": 96.1}

C12H13NO3 (±1.1 kJ/mol):

{"isomer": "CC(=O)COC(=O)/C=C/c1ccc(N)cc1", "enthalpy_above_the_lowest_of_these_kj_per_mol": 0.0}
{"isomer": "CC(=O)COC(=O)/C=C\\c1ccc(N)cc1", "enthalpy_above_the_lowest_of_these_kj_per_mol": 20.5}

C8H9N7O2S2 (±1.2 kJ/mol):

{"isomer": "CSc1ncncc1/N=C(\\c1nnn[nH]1)S(C)(=O)=O", "enthalpy_above_the_lowest_of_these_kj_per_mol": 0.0}
{"isomer": "CSc1ncncc1/N=C(/c1nnn[nH]1)S(C)(=O)=O", "enthalpy_above_the_lowest_of_these_kj_per_mol": 11.3}